Computed bond dissociation enthalpies (gas phase, 298.15 K, some bonds left out, ±0.5 kcal/mol)

CS(=O)C(=O)C=O

bond: radicals formed | bond dissociation enthalpy (kcal/mol)
- C-S: methyl radical, [CH3] + O=CC(=O)[S]=O | 51.6
- C-S: C[S]=O + O=[C]C=O | 38.5
- C-H: [CH2]S(=O)C(=O)C=O + hydrogen atom, [H] | 99.4

NC(CS)CC(F)(F)F

- C-N: amino radical, [NH2] + FC(F)(F)C[CH]CS | 85.9
- C-C: N[CH]CC(F)(F)F + [CH2]S | 76.6
- C-S: [CH2]C(N)CC(F)(F)F + sulfanyl radical, [SH] | 76.2
- C-C: N[CH]CS + [CH2]C(F)(F)F | 84.4
- C-C: [CH2]C(N)CS + F[C](F)F | 101.1
- C-F: NC(CS)C[C](F)F + fluorine atom, [F] | 127.4
- N-H: [NH]C(CS)CC(F)(F)F + hydrogen atom, [H] | 102.0
- C-H: N[C](CS)CC(F)(F)F + hydrogen atom, [H] | 89.4
- C-H: NC([CH]S)CC(F)(F)F + hydrogen atom, [H] | 93.5
- S-H: NC(C[S])CC(F)(F)F + hydrogen atom, [H] | 87.3
- C-H: NC([CH]C(F)(F)F)CS + hydrogen atom, [H] | 102.7

C#CCC=NCC

- C-C: [C]#C + [CH2]C=NCC | 113.1
- C-C: C#C[CH2] + [CH]=NCC | 78.0
- C-N: C#CCC=[N] + ethyl radical, [CH2]C | 76.0
- C-C: C#CCC=N[CH2] + methyl radical, [CH3] | 78.9
- C-H: [C]#CCC=NCC + hydrogen atom, [H] | 133.4
- C-H: C#C[CH]C=NCC + hydrogen atom, [H] | 80.8
- C-H: C#CC[C]=NCC + hydrogen atom, [H] | 98.3
- C-H: C#CCC=N[CH]C + hydrogen atom, [H] | 86.0
- C-H: C#CCC=NC[CH2] + hydrogen atom, [H] | 102.2

C1CC2SCNC2O1

- C-H: [CH]1CC2SCNC2O1 + hydrogen atom, [H] | 94.8
- C-H: [CH]1COC2NCSC12 + hydrogen atom, [H] | 98.3
- C-H: C1C[C]2SCNC2O1 + hydrogen atom, [H] | 96.4
- C-H: [CH]1NC2OCCC2S1 + hydrogen atom, [H] | 90.4
- N-H: C1CC2SC[N]C2O1 + hydrogen atom, [H] | 98.6
- C-H: C1CC2SCN[C]2O1 + hydrogen atom, [H] | 95.6

N#CC1COC(S)C1

- C-C: [C]#N + SC1C[CH]CO1 | 116.8
- C-S: N#CC1C[CH]OC1 + sulfanyl radical, [SH] | 71.1
- C-H: N#C[C]1COC(S)C1 + hydrogen atom, [H] | 89.7
- C-H: N#CC1[CH]OC(S)C1 + hydrogen atom, [H] | 96.0
- C-H: N#CC1CO[C](S)C1 + hydrogen atom, [H] | 92.6
- S-H: N#CC1COC([S])C1 + hydrogen atom, [H] | 88.1
- C-H: N#CC1[CH]C(S)OC1 + hydrogen atom, [H] | 99.3

C=CC1(P(C)C)CC1

- C-C: vinyl radical, [CH]=C + CP(C)[C]1CC1 | 102.7
- C-P: C=C[C]1CC1 + C[P]C | 69.9
- C-P: C=CC1([P]C)CC1 + methyl radical, [CH3] | 74.9
- C-H: [CH]=CC1(P(C)C)CC1 + hydrogen atom, [H] | 111.4
- C-H: C=[C]C1(P(C)C)CC1 + hydrogen atom, [H] | 105.8
- C-H: [CH2]P(C)C1(C=C)CC1 + hydrogen atom, [H] | 98.1
- C-H: C=CC1(P(C)C)[CH]C1 + hydrogen atom, [H] | 108.9

O=C(CCl)OCF

- C-C: O=[C]OCF + [CH2]Cl | 87.4
- C-Cl: [CH2]C(=O)OCF + chlorine atom, [Cl] | 75.7
- C-O: O=[C]CCl + [O]CF | 92.5
- C-O: [O]C(=O)CCl + [CH2]F | 94.2
- C-F: [CH2]OC(=O)CCl + fluorine atom, [F] | 115.0
- C-H: O=C([CH]Cl)OCF + hydrogen atom, [H] | 91.3
- C-H: O=C(CCl)O[CH]F + hydrogen atom, [H] | 102.0